# Calculated reaction thermochemistry (isolated molecules, 298.15 K, machine-learned potential, ±0.03 eV)

reaction: heat of reaction (eV), Gibbs energy of reaction (eV)
O=Cc1ccc(O)nn1 + C#N (hydrogen cyanide) → N#CC(O)c1ccc(O)nn1: -0.473, 0.006
C=CS(=O)(=O)CCO + ClCl (chlorine) → C=CS(=O)(=O)C(Cl)CO + Cl (hydrogen chloride): -1.099, -1.067